# Enthalpies of homolysis, computed (isolated molecules, 298.15 K, machine-learned potential, ±0.02 eV)

## CC(=O)CC(C)N

| bond | radicals formed | enthalpy of homolysis (eV) |
| --- | --- | --- |
| C-C | [CH2]C(C)=O + C[CH]N | 3.417 |
| C-C | CC(=O)C[CH]N + [CH3] (methyl radical) | 3.613 |
| C-C | [CH3] (methyl radical) + CC(N)C[C]=O | 3.684 |
| C-C | C[C]=O (acetyl radical) + [CH2]C(C)N | 3.717 |
| C-N | C[CH]CC(C)=O + [NH2] (amino radical) | 3.799 |
| C-H | C[C](N)CC(C)=O + [H] (hydrogen atom) | 3.960 |
| C-H | CC(=O)[CH]C(C)N + [H] (hydrogen atom) | 4.062 |
| C-H | [CH2]C(=O)CC(C)N + [H] (hydrogen atom) | 4.182 |
| N-H | CC(=O)CC(C)[NH] + [H] (hydrogen atom) | 4.404 |
| C-H | [CH2]C(N)CC(C)=O + [H] (hydrogen atom) | 4.435 |

## CC(=O)CC(N)CCO

| bond | radicals formed | enthalpy of homolysis (eV) |
| --- | --- | --- |
| C-C | [CH2]C(C)=O + N[CH]CCO | 3.408 |
| C-C | [CH3] (methyl radical) + NC(C[C]=O)CCO | 3.621 |
| C-C | C[C]=O (acetyl radical) + [CH2]C(N)CCO | 3.625 |
| C-C | CC(=O)C[CH]N + [CH2]CO | 3.631 |
| C-N | CC(=O)C[CH]CCO + [NH2] (amino radical) | 3.704 |
| C-C | [CH2]C(N)CC(C)=O + [CH2]O | 3.807 |
| C-H | CC(=O)C[C](N)CCO + [H] (hydrogen atom) | 3.923 |
| C-H | CC(=O)[CH]C(N)CCO + [H] (hydrogen atom) | 3.966 |
| C-H | CC(=O)CC(N)C[CH]O + [H] (hydrogen atom) | 4.018 |
| C-O | [CH2]CC(N)CC(C)=O + [OH] (hydroxyl radical) | 4.098 |
| C-H | [CH2]C(=O)CC(N)CCO + [H] (hydrogen atom) | 4.206 |
| C-H | CC(=O)CC(N)[CH]CO + [H] (hydrogen atom) | 4.335 |
| N-H | CC(=O)CC([NH])CCO + [H] (hydrogen atom) | 4.411 |
| O-H | CC(=O)CC(N)CC[O] + [H] (hydrogen atom) | 4.592 |

## CC(=O)CC(N)CO

| bond | radicals formed | enthalpy of homolysis (eV) |
| --- | --- | --- |
| C-C | [CH2]C(C)=O + N[CH]CO | 3.471 |
| C-C | CC(=O)C[CH]N + [CH2]O | 3.555 |
| C-C | C[C]=O (acetyl radical) + [CH2]C(N)CO | 3.684 |
| C-C | [CH3] (methyl radical) + NC(CO)C[C]=O | 3.698 |
| C-N | CC(=O)C[CH]CO + [NH2] (amino radical) | 3.817 |
| C-H | CC(=O)C[C](N)CO + [H] (hydrogen atom) | 4.003 |
| C-H | CC(=O)[CH]C(N)CO + [H] (hydrogen atom) | 4.061 |
| C-H | CC(=O)CC(N)[CH]O + [H] (hydrogen atom) | 4.077 |
| C-H | [CH2]C(=O)CC(N)CO + [H] (hydrogen atom) | 4.180 |
| C-O | [CH2]C(N)CC(C)=O + [OH] (hydroxyl radical) | 4.195 |
| N-H | CC(=O)CC([NH])CO + [H] (hydrogen atom) | 4.389 |
| O-H | CC(=O)CC(N)C[O] + [H] (hydrogen atom) | 4.629 |

## CC(=O)CC(N)CS

| bond | radicals formed | enthalpy of homolysis (eV) |
| --- | --- | --- |
| C-S | [CH2]C(N)CC(C)=O + [SH] (sulfanyl radical) | 3.282 |
| C-C | [CH2]C(C)=O + N[CH]CS | 3.340 |
| C-C | CC(=O)C[CH]N + [CH2]S | 3.348 |
| C-C | C[C]=O (acetyl radical) + [CH2]C(N)CS | 3.678 |
| C-C | [CH3] (methyl radical) + NC(CS)C[C]=O | 3.692 |
| S-H | CC(=O)CC(N)C[S] + [H] (hydrogen atom) | 3.762 |
| C-N | CC(=O)C[CH]CS + [NH2] (amino radical) | 3.780 |
| C-H | CC(=O)C[C](N)CS + [H] (hydrogen atom) | 3.932 |
| C-H | CC(=O)CC(N)[CH]S + [H] (hydrogen atom) | 4.026 |
| C-H | CC(=O)[CH]C(N)CS + [H] (hydrogen atom) | 4.036 |
| C-H | [CH2]C(=O)CC(N)CS + [H] (hydrogen atom) | 4.182 |
| N-H | CC(=O)CC([NH])CS + [H] (hydrogen atom) | 4.385 |